## Reaction energies, calculated (isolated molecules, 298.15 K, ±3 kJ/mol)

{"reaction": "CC1COC(N(C)C)C1 + chlorine, ClCl -> CC1COC(N(C)C)C1Cl + hydrogen chloride, Cl", "reaction_enthalpy_kj_per_mol": -123.2}